Geometry, calculated (isolated molecules, Å, at the energy minimum)

53
C20H29NO2S
H 2.572 3.403 2.078
H -0.352 -1.229 1.297
C -0.567 -0.666 -2.612
H 2.084 3.033 -0.246
C -2.743 -2.665 -3.580
O 2.815 1.202 -0.611
C 0.737 0.244 3.989
H -0.399 0.320 -3.051
H -0.839 0.398 1.735
H -3.671 -2.136 -5.461
H -0.342 -1.404 -3.377
H -3.210 -3.652 -3.562
C -2.997 0.159 -2.815
H 1.322 -0.556 -1.497
H 1.106 -1.462 2.914
H 4.217 1.347 1.807
C 2.993 -0.608 3.370
H 1.986 -0.375 0.903
C 3.722 0.657 3.793
H 3.038 -1.327 4.190
C 1.520 -0.451 2.959
C -2.655 1.287 -0.954
H -1.772 -2.785 -4.063
H -2.137 2.144 -0.529
H -1.878 -2.863 -1.612
C -2.551 -2.180 -2.136
H -4.626 -1.697 -4.048
H -3.510 -2.216 -1.610
C -2.013 -0.754 -2.094
C -1.937 -0.055 -0.704
C 2.184 1.977 0.066
H -4.017 -0.097 -2.485
H -2.452 -0.631 0.068
H 0.233 -1.850 -0.989
H 3.248 1.064 4.690
C 2.424 2.384 2.446
H 3.507 -1.063 2.520
H 0.587 2.184 1.410
N 0.122 0.807 4.791
S -2.985 -0.047 -4.601
O -2.693 1.459 -2.375
C -0.144 -0.171 1.107
H 4.738 0.377 4.078
C 3.783 1.746 2.729
H 4.462 2.526 3.078
C 1.549 1.659 1.401
H -0.158 1.131 -0.609
C -0.439 0.101 -0.361
C -3.609 -1.750 -4.445
C 0.276 -0.817 -1.351
C 1.286 0.150 1.559
H 1.863 2.483 3.375
H -3.681 1.263 -0.574
SMILES: N#C[C@@H]1CCCC[C@@H](C=O)[C@@H]1C[C@H]1CC[C@]23CCCS[C@@H]2OC[C@H]13

53
C20H29NO2S
C 2.509 1.560 -0.933
H -2.053 -4.977 1.937
H -0.150 0.851 0.469
H 1.621 2.386 -3.481
H -1.800 -4.573 -0.510
H -3.311 -3.430 3.323
H -1.750 -0.815 1.465
C -2.574 -4.148 1.450
N 0.479 0.454 3.250
C 1.155 5.411 -1.441
C 0.633 -3.903 -0.533
H 2.117 0.603 1.018
C 0.395 0.336 -0.325
H 1.631 6.390 -1.418
H -1.784 -1.744 3.844
H 3.014 1.145 -1.807
H -1.172 -1.063 -0.789
C 1.106 2.982 -2.719
C -0.127 -1.088 -0.463
C 0.790 3.243 -0.221
H 2.407 -0.533 -0.286
H 2.582 4.457 -0.156
H -3.552 -4.531 1.154
C -1.520 -2.324 2.959
O 0.344 -4.573 -1.492
C 1.500 4.593 -0.210
O -0.319 2.942 -2.948
H -2.276 -2.909 -0.294
H 1.012 -1.900 1.158
C -0.336 -3.416 0.523
H 0.956 2.742 0.735
C -2.783 -3.025 2.458
H -3.444 -2.269 2.025
H -0.765 -3.044 3.281
C 0.299 1.154 -1.599
C -0.145 -0.325 2.665
H 1.196 5.144 0.683
H -1.589 2.249 -1.457
H -0.039 -3.987 1.413
C -0.914 -1.341 1.937
H 0.077 5.558 -1.518
H -1.467 1.223 -2.899
S 1.754 4.631 -2.954
H 0.756 0.551 -2.396
H 3.229 2.176 -0.396
H 1.686 -3.611 -0.353
C 1.259 2.320 -1.358
H 0.433 -1.573 -1.268
H -0.284 3.427 -0.297
C 1.930 0.418 -0.039
C -1.791 -3.751 0.205
C -0.025 -1.937 0.810
C -0.903 1.846 -2.206
SMILES: N#C[C@@H]1CCCC[C@@H](C=O)[C@H]1C[C@H]1CC[C@@]23CCCS[C@@H]2OC[C@H]13

47
C18H24F3NO
F -2.079 -2.368 3.072
H 1.936 -2.911 2.857
H 0.104 0.638 -3.225
H 1.172 2.696 -4.124
C -0.266 -1.391 0.627
H -0.567 -0.474 3.664
H -1.417 -3.973 1.537
C 0.727 -4.072 1.475
C 1.179 4.129 -1.743
H -0.852 -0.304 -1.176
H -0.955 1.617 -2.222
H -0.562 2.739 -4.387
C 0.040 1.578 -2.674
F -3.217 -1.947 1.294
C 1.049 2.929 -0.797
C -0.029 -0.372 -0.470
N -1.186 3.031 0.576
F -3.168 -0.528 2.913
C -0.322 -0.068 2.680
H 2.180 4.092 -2.180
C 0.134 4.084 -2.850
C 0.207 2.767 -3.615
O 1.013 -0.407 2.324
H -0.008 -2.827 -0.904
H 1.106 5.056 -1.175
H -1.737 0.152 1.050
H 1.798 0.429 0.152
H 0.277 4.928 -3.525
H -0.861 4.193 -2.410
C 0.976 -1.571 1.509
C -1.253 -0.658 1.596
C 1.002 0.463 -0.584
C 0.977 -2.845 2.343
C -2.417 -1.394 2.215
H 2.083 1.563 -2.046
H 1.879 -1.556 0.894
H -0.390 1.016 2.719
H 0.206 -2.780 3.111
H 1.515 -4.156 0.720
H -1.690 -2.573 -0.500
H -0.798 -4.823 0.140
C -0.628 -3.962 0.787
C -0.698 -2.698 -0.064
C -0.197 3.001 -0.022
H 1.866 2.942 -0.072
C 1.095 1.588 -1.574
H 0.774 -4.976 2.083
SMILES: N#C[C@@H]1CCCC[C@@H]1/C=C/[C@@]12CCCC[C@@H]1OC[C@@H]2C(F)(F)F

47
C18H24F3NO
F -0.464 4.565 1.528
C -0.379 0.237 0.542
H -2.503 -3.505 -1.854
H 1.088 2.206 -0.817
C 0.222 -4.029 -1.684
H -2.089 3.101 2.910
H -0.961 -0.330 1.264
C 1.377 0.736 2.882
N 2.227 -1.590 -3.121
F -0.814 4.156 -0.559
F -2.476 4.482 0.770
C 2.448 1.369 0.654
C 2.635 1.247 2.169
H -0.316 -4.460 -0.836
C -1.942 2.162 2.372
H 3.478 0.590 2.382
H -1.020 -4.997 -3.149
C 0.252 1.654 2.487
H -0.911 -1.210 -3.090
H 1.151 -0.289 2.583
C 0.675 -2.622 -1.271
C -0.104 -0.318 -0.638
H 1.515 0.746 3.963
H -2.313 -1.046 -2.046
H -2.019 2.045 0.178
H -2.520 -3.036 -3.545
C 1.214 2.195 0.266
C -1.448 -1.676 -2.259
C -0.538 -1.696 -1.028
H -1.091 -2.139 -0.194
C 1.555 -2.049 -2.298
C -0.021 1.643 0.977
H 2.367 0.371 0.223
C -0.690 -3.988 -2.904
H 1.094 -4.656 -1.870
H 0.469 0.226 -1.384
H 3.334 1.828 0.215
H 2.891 2.228 2.580
C -1.265 3.909 0.676
O -1.002 1.347 3.067
H -2.888 1.627 2.336
C -1.362 2.431 0.955
H 0.534 2.679 2.767
H 1.259 -2.677 -0.351
C -1.891 -3.081 -2.656
H 1.369 3.231 0.572
H -0.126 -3.618 -3.764
SMILES: N#C[C@@H]1CCCC[C@@H]1/C=C/[C@]12CCCC[C@@H]1OC[C@H]2C(F)(F)F